# Tautomers (computed, isolated molecules, 298.15 K, machine-learned potential, ±2 kJ/mol)

tautomer A: tautomer B | ΔH (A to B) (kJ/mol) | ΔG (A to B) (kJ/mol)
CCCNC(O)=C(N)CC(C)=O: CCCNC(=O)C(N)CC(C)=O | -112.9 | -113.9
CCCNC(O)C(=N)C=C(C)O: CCCNC(=O)C(N)CC(C)=O | -101.9 | -106.0
C=C(O)CC(=N)C(O)NCCC: CCCNC(=O)C(N)CC(C)=O | -152.5 | -152.0
CCCNC(O)C(=N)CC(C)=O: CCCNC(=O)C(N)CC(C)=O | -104.8 | -106.3
CCCNC(O)C(=N)F: CCCNC(=O)C(N)F | -84.0 | -85.3
CCCNC(O)=C(N)F: CCCNC(=O)C(N)F | -127.5 | -128.7
CCCN=C(O)C(N)F: CCCNC(=O)C(N)F | -62.2 | -63.9